**Calculated proton affinities (gas phase, 298.15 K, machine-learned potential, ±1.9 kJ/mol)**

**C=CC(=C)C=CN(C)C**

ion formed: atom; proton affinity (kJ/mol)
C=CC(=C)C=C[NH+](C)C: N; 932.6

**C=CC(=C)C=O**

C=CC(=C)C=[OH+]: O; 811.2